Conformers of [SiH3][C@@H]1C[C@H]1/C=C/CCl (calculated, isolated molecules, atoms numbered as in the SMILES, hydrogens last, ±0.004 eV):

conformer,shape,relative energy (eV)
1,C3-C4-C5-C6 90°; C5-C6-C7-Cl8 116°,0.000
2,C3-C4-C5-C6 -21°; C5-C6-C7-Cl8 -116°,0.002
3,C3-C4-C5-C6 89°; C5-C6-C7-Cl8 -117°,0.009
4,C3-C4-C5-C6 -19°; C5-C6-C7-Cl8 118°,0.012
5,C3-C4-C5-C6 38°; C5-C6-C7-Cl8 117°,0.029